**Computed tautomers (isolated molecules, 298.15 K, ±0.4 kcal/mol)**

tautomer A	tautomer B	ΔH (A to B) (kcal/mol)	ΔG (A to B) (kcal/mol)	B at equilibrium (%)
C=C(O)CCC(=O)Br	CC(=O)CCC(=O)Br	-12.5	-12.6	>99
CC(O)=CC=C(O)Br	CC(=O)CCC(=O)Br	-26.8	-26.2	>99
C=C(O)CC=C(O)Br	CC(=O)CCC(=O)Br	-31.0	-32.0	>99
CC(=O)CC=C(O)Br	CC(=O)CCC(=O)Br	-18.0	-18.8	>99